# Computed reaction enthalpies from bond strengths (gas phase, 298.15 K, bond dissociation enthalpies in kJ/mol, ±2 kJ/mol)

ClC(Cl)C1CC1 + OO (hydrogen peroxide) -> OC(Cl)Cl + OC1CC1 (hydroxycyclopropane); broken C-C in ClC(Cl)C1CC1 405.9, O-O in OO (hydrogen peroxide) 209.5; formed C-O in OC(Cl)Cl 398.7, C-O in OC1CC1 (hydroxycyclopropane) 429.6; ΔH 615.4 - 828.3 = -212.9 kJ/mol

ClC(Cl)Cc1ccccc1 + Cl (hydrogen chloride) -> Clc1ccc(CC(Cl)Cl)cc1 + [H][H] (hydrogen); broken C-H in ClC(Cl)Cc1ccccc1 472.8, Cl-H in Cl (hydrogen chloride) 431.1; formed C-Cl in Clc1ccc(CC(Cl)Cl)cc1 405.9, H-H in [H][H] (hydrogen) 435.4; ΔH 903.9 - 841.3 = 62.6 kJ/mol

ClC(Cl)c1ccncc1 + O (water) -> OC(Cl)Cl + c1ccncc1 (pyridine); broken C-C in ClC(Cl)c1ccncc1 405.4, O-H in O (water) 496.4; formed C-O in OC(Cl)Cl 398.7, C-H in c1ccncc1 (pyridine) 468.2; ΔH 901.8 - 866.9 = 34.9 kJ/mol

FC(F)(F)C(Cl)Cl + S (hydrogen sulfide) -> FC(F)(F)C(S)Cl + Cl (hydrogen chloride); broken C-Cl in FC(F)(F)C(Cl)Cl 320.0, S-H in S (hydrogen sulfide) 380.5; formed C-S in FC(F)(F)C(S)Cl 293.6, Cl-H in Cl (hydrogen chloride) 431.1; ΔH 700.5 - 724.7 = -24.2 kJ/mol

FC(F)(F)OC(Cl)Cl + C (methane) -> CC(Cl)OC(F)(F)F + Cl (hydrogen chloride); broken C-Cl in FC(F)(F)OC(Cl)Cl 325.3, C-H in C (methane) 438.0; formed C-C in CC(Cl)OC(F)(F)F 387.4, Cl-H in Cl (hydrogen chloride) 431.1; ΔH 763.3 - 818.5 = -55.2 kJ/mol

N#Cc1ccc(C(Cl)Cl)cc1 + [H][H] (hydrogen) -> ClC(Cl)c1ccccc1 + C#N (hydrogen cyanide); broken C-C in N#Cc1ccc(C(Cl)Cl)cc1 556.6, H-H in [H][H] (hydrogen) 435.4; formed C-H in ClC(Cl)c1ccccc1 473.1, C-H in C#N (hydrogen cyanide) 528.3; ΔH 992.0 - 1001.4 = -9.4 kJ/mol